Computed conformers (gas phase, atoms numbered as in the SMILES, hydrogens last, ±0.4 kJ/mol)

C=CC[C@@H]1C=CCC[C@H]1O:

conformer: shape | ΔE (kJ/mol)
1: C1-C2-C3-C4 -118°; C2-C3-C4-C5 -173°; C8-C9-O10-H24 -177° | 0.0
2: C1-C2-C3-C4 118°; C2-C3-C4-C5 -67°; C8-C9-O10-H24 -59° | 2.9
3: C1-C2-C3-C4 118°; C2-C3-C4-C5 61°; C8-C9-O10-H24 -61° | 3.4
4: C1-C2-C3-C4 118°; C2-C3-C4-C5 -66°; C8-C9-O10-H24 -175° | 5.3
5: C1-C2-C3-C4 119°; C2-C3-C4-C5 -65°; C8-C9-O10-H24 72° | 6.3

C=CC[C@@H]1C=CCC[C@H]1Oc1ccccc1:

1: C1-C2-C3-C4 115°; C2-C3-C4-C5 61°; C8-C9-O10-C11 -79°; C9-O10-C11-C12 -3° | 0.0
2: C1-C2-C3-C4 116°; C2-C3-C4-C5 -68°; C8-C9-O10-C11 -76°; C9-O10-C11-C12 175° | 1.1
3: C1-C2-C3-C4 -111°; C2-C3-C4-C5 63°; C8-C9-O10-C11 -79°; C9-O10-C11-C12 180° | 4.5
4: C1-C2-C3-C4 120°; C2-C3-C4-C5 -62°; C8-C9-O10-C11 -163°; C9-O10-C11-C12 2° | 5.7
5: C1-C2-C3-C4 107°; C2-C3-C4-C5 -170°; C8-C9-O10-C11 -162°; C9-O10-C11-C12 1° | 6.7

C=CC[C@@H]1C=CCC[C@@H]1S:

1: C1-C2-C3-C4 118°; C2-C3-C4-C5 -69°; C8-C9-S10-H24 -72° | 0.0
2: C1-C2-C3-C4 -126°; C2-C3-C4-C5 -177°; C8-C9-S10-H24 158° | 0.5
3: C1-C2-C3-C4 -116°; C2-C3-C4-C5 -70°; C8-C9-S10-H24 -72° | 3.1
4: C1-C2-C3-C4 119°; C2-C3-C4-C5 -61°; C8-C9-S10-H24 -52° | 3.5
5: C1-C2-C3-C4 129°; C2-C3-C4-C5 65°; C8-C9-S10-H24 -55° | 3.9

C=CC[C@@H]1C=CCC[C@H]1S:

1: C1-C2-C3-C4 118°; C2-C3-C4-C5 63°; C8-C9-S10-H24 60° | 0.0
2: C1-C2-C3-C4 117°; C2-C3-C4-C5 -68°; C8-C9-S10-H24 56° | 0.8
3: C1-C2-C3-C4 -120°; C2-C3-C4-C5 -172°; C8-C9-S10-H24 74° | 1.0
4: C1-C2-C3-C4 119°; C2-C3-C4-C5 -67°; C8-C9-S10-H24 -62° | 3.0
5: C1-C2-C3-C4 118°; C2-C3-C4-C5 -65°; C8-C9-S10-H24 -166° | 3.6

C=CC[C@@H]1C=CCC[C@@H]1c1ccc(C#N)cc1:

1: C1-C2-C3-C4 -119°; C2-C3-C4-C5 -174°; C8-C9-C10-C11 -82° | 0.0
2: C1-C2-C3-C4 117°; C2-C3-C4-C5 -62°; C8-C9-C10-C11 -23° | 1.4
3: C1-C2-C3-C4 130°; C2-C3-C4-C5 61°; C8-C9-C10-C11 -23° | 2.0
4: C1-C2-C3-C4 -113°; C2-C3-C4-C5 -57°; C8-C9-C10-C11 -22° | 2.0
5: C1-C2-C3-C4 107°; C2-C3-C4-C5 -178°; C8-C9-C10-C11 97° | 3.1

C=CC[C@@H]1C=CCC[C@H]1c1ccc(C#N)cc1:

1: C1-C2-C3-C4 124°; C2-C3-C4-C5 63°; C8-C9-C10-C11 62° | 0.0
2: C1-C2-C3-C4 117°; C2-C3-C4-C5 -66°; C8-C9-C10-C11 62° | 2.1
3: C1-C2-C3-C4 -113°; C2-C3-C4-C5 -66°; C8-C9-C10-C11 63° | 4.8
4: C1-C2-C3-C4 -119°; C2-C3-C4-C5 -168°; C8-C9-C10-C11 -85° | 5.4
5: C1-C2-C3-C4 -112°; C2-C3-C4-C5 62°; C8-C9-C10-C11 61° | 5.6